# Conformers (calculated, gas phase, atoms numbered as in the SMILES, hydrogens last, machine-learned potential, ±0.4 kJ/mol)

## C#CC[C@@H]1CC[C@H](NC(C)=O)C1=O

conformer  shape                                                 ΔE (kJ/mol)
1          C2-C3-C4-C5 51°; C6-C7-N8-C9 78°; C7-N8-C9-C10 174°   0.0
2          C2-C3-C4-C5 -68°; C6-C7-N8-C9 78°; C7-N8-C9-C10 173°  0.2
3          C2-C3-C4-C5 -68°; C6-C7-N8-C9 76°; C7-N8-C9-C10 175°  0.3
4          C2-C3-C4-C5 -63°; C6-C7-N8-C9 75°; C7-N8-C9-C10 174°  7.4
5          C2-C3-C4-C5 55°; C6-C7-N8-C9 77°; C7-N8-C9-C10 172°   9.7

## FC(F)C/N=C/c1ccccc1

conformer  shape                                                    ΔE (kJ/mol)
1          F1-C2-C4-N5 -173°; C2-C4-N5-C6 -119°; N5-C6-C7-C8 -180°  0.0
2          F1-C2-C4-N5 59°; C2-C4-N5-C6 116°; N5-C6-C7-C8 1°        8.3
3          F1-C2-C4-N5 -60°; C2-C4-N5-C6 -179°; N5-C6-C7-C8 180°    15.3

## FC(F)C/N=C\c1ccccc1

conformer  shape                                                 ΔE (kJ/mol)
1          F1-C2-C4-N5 172°; C2-C4-N5-C6 145°; N5-C6-C7-C8 41°   0.0
2          F1-C2-C4-N5 172°; C2-C4-N5-C6 121°; N5-C6-C7-C8 129°  0.2
3          F1-C2-C4-N5 71°; C2-C4-N5-C6 155°; N5-C6-C7-C8 36°    3.2
4          F1-C2-C4-N5 -61°; C2-C4-N5-C6 117°; N5-C6-C7-C8 129°  9.1

## COc1ccc([C@@H]2NC(=O)[C@@H]2F)cc1

conformer  shape                                 ΔE (kJ/mol)
1          C1-O2-C3-C4 -179°; C5-C6-C7-N8 -147°  0.0
2          C1-O2-C3-C4 -180°; C5-C6-C7-N8 40°    0.1